Calculated conformers (gas phase, atoms numbered as in the SMILES, hydrogens last, machine-learned potential, ±0.1 kcal/mol):

**O/N=C\n1nc(Br)nc1Cl**

{"conformer": "1", "shape": "H11-O1-N2-C3 0°; N2-C3-N4-N5 0°; hydrogen bond O1-H···N5 1.82 Å", "energy_above_the_lowest_kcal_per_mol": 0.00}
{"conformer": "2", "shape": "H11-O1-N2-C3 -179°; N2-C3-N4-N5 127°", "energy_above_the_lowest_kcal_per_mol": 1.05}
{"conformer": "3", "shape": "H11-O1-N2-C3 180°; N2-C3-N4-N5 -1°", "energy_above_the_lowest_kcal_per_mol": 2.29}

**C[P@](CNN)c1nnn[nH]1**

{"conformer": "1", "shape": "C1-P2-C3-N4 -171°; P2-C3-N4-N5 -176°; C3-N4-N5-H17 -83°; C1-P2-C6-N7 -38°", "energy_above_the_lowest_kcal_per_mol": 0.00}
{"conformer": "2", "shape": "C1-P2-C3-N4 -172°; P2-C3-N4-N5 -179°; C3-N4-N5-H17 -160°; C1-P2-C6-N7 -42°", "energy_above_the_lowest_kcal_per_mol": 0.56}
{"conformer": "3", "shape": "C1-P2-C3-N4 -49°; P2-C3-N4-N5 177°; C3-N4-N5-H17 82°; C1-P2-C6-N7 -98°", "energy_above_the_lowest_kcal_per_mol": 0.96}
{"conformer": "4", "shape": "C1-P2-C3-N4 -169°; P2-C3-N4-N5 -73°; C3-N4-N5-H17 -85°; C1-P2-C6-N7 -39°", "energy_above_the_lowest_kcal_per_mol": 1.74}
{"conformer": "5", "shape": "C1-P2-C3-N4 -40°; P2-C3-N4-N5 177°; C3-N4-N5-H17 89°; C1-P2-C6-N7 75°; hydrogen bond N4-H···N7 2.20 Å", "energy_above_the_lowest_kcal_per_mol": 1.86}